Binding of pairs of molecules (calculated, gas phase, best geometry found, against the relaxed molecules far apart, machine-learned potential, ±0.004 eV)

pair: interaction energy (eV); closest contact
Cl (hydrogen chloride) with C1=CCC=C1 (cyclopentadiene): -0.183; H···C 2.37 Å